**Computed enthalpies of isomers (gas phase, 298.15 K)**

C7H16N2 (±1.7 kJ/mol)

| isomer | enthalpy above the lowest of these (kJ/mol) |
| --- | --- |
| CC(C)N1CC[C@@H](N)C1 | 0.0 |
| CN(C)[C@@H]1CCCNC1 | 36.5 |
| CC(C)[C@@H]1CN[C@H]1CN | 56.6 |
| CN[C@@H]1CC[C@H]1N(C)C | 111.8 |
| C[C@@H]1CCN(N(C)C)C1 | 117.6 |

C10H9F3O (±3 kJ/mol)

| isomer | enthalpy above the lowest of these (kJ/mol) |
| --- | --- |
| CC(=O)Cc1cccc(C(F)(F)F)c1 | 0.0 |
| O=C(Cc1ccccc1)CC(F)(F)F | 6.7 |
| Cc1ccc(/C=C\OC(F)(F)F)cc1 | 54.4 |
| Cc1cccc(/C=C\OC(F)(F)F)c1 | 54.7 |
| O/C=C/Cc1ccc(C(F)(F)F)cc1 | 62.6 |
| O=C[C@@H](CC(F)F)c1ccc(F)cc1 | 69.3 |
| FC(F)(F)C/C=C\Oc1ccccc1 | 83.1 |
| CO/C=C/c1ccc(C(F)(F)F)cc1 | 93.2 |
| C=Cc1cccc(OCC(F)(F)F)c1 | 97.8 |
| C=COCc1ccc(C(F)(F)F)cc1 | 103.1 |
| CC#C[C@H]1C=C[C@H](OC(F)(F)F)C=C1 | 260.0 |
| C#CC/C=C/C=C/C=C\OC(F)(F)F | 323.6 |

C10H16O3 (±1 kJ/mol)

| isomer | enthalpy above the lowest of these (kJ/mol) |
| --- | --- |
| CC(=O)C(=O)/C=C/[C@@H](O)C(C)(C)C | 0.0 |
| CC(=O)C(=O)/C=C\[C@@H](O)C(C)(C)C | 4.0 |

C10H10F3NO2 (±3 kJ/mol)

| isomer | enthalpy above the lowest of these (kJ/mol) |
| --- | --- |
| Cc1ccc([C@@H](NC(F)(F)F)C(=O)O)cc1 | 0.0 |
| NC[C@@H](C(=O)O)c1ccc(C(F)(F)F)cc1 | 8.6 |
| NCCOC(=O)c1cccc(C(F)(F)F)c1 | 43.8 |
| COc1cccc(NC(=O)CC(F)(F)F)c1 | 58.7 |
| Nc1ccc([C@@H](O)C(=O)CC(F)(F)F)cc1 | 61.8 |
| N=C(CO)OCc1ccc(C(F)(F)F)cc1 | 115.9 |

C13H16N4O4 (±1.3 kJ/mol)

| isomer | enthalpy above the lowest of these (kJ/mol) |
| --- | --- |
| CC(=O)[C@@H]1C[C@H](NC(=O)[C@H]2NCNc3ccncc32)OO1 | 0.0 |
| CC(=O)[C@@H]1C[C@@H](NC(=O)[C@H]2NCNc3ccncc32)OO1 | 2.2 |
| CC(=O)[C@@H]1C[C@H](NC(=O)[C@@H]2NCNc3ccncc32)OO1 | 3.5 |
| CC(=O)[C@@H]1C[C@@H](NC(=O)[C@@H]2NCNc3ccncc32)OO1 | 9.2 |

C11H11F3N4O5 (±1.4 kJ/mol)

| isomer | enthalpy above the lowest of these (kJ/mol) |
| --- | --- |
| CO/C=C/[C@@H]1OC[C@@](O[C@@H](F)c2cnncn2)([N+](=O)[O-])C1(F)F | 0.0 |
| CO/C=C/[C@@H]1OC[C@@](O[C@H](F)c2cnncn2)([N+](=O)[O-])C1(F)F | 2.1 |
| CO/C=C/[C@@H]1OC[C@](O[C@@H](F)c2cnncn2)([N+](=O)[O-])C1(F)F | 8.2 |
| CO/C=C\[C@@H]1OC[C@@](O[C@@H](F)c2cnncn2)([N+](=O)[O-])C1(F)F | 8.8 |

C4H5BrN4OS (±0.9 kJ/mol)

| isomer | enthalpy above the lowest of these (kJ/mol) |
| --- | --- |
| CN/C(=N/O)c1nnc(Br)s1 | 0.0 |
| CN/C(=N\O)c1nnc(Br)s1 | 1.2 |

C9H16O3 (±0.9 kJ/mol)

| isomer | enthalpy above the lowest of these (kJ/mol) |
| --- | --- |
| CC(C)CC(=O)/C=C(\O)CCO | 0.0 |
| CC(C)CC(=O)/C=C(/O)CCO | 35.1 |